# Calculated effects of one substituent (gas phase, 298.15 K, from a machine-learned potential, ±0.02 eV)

## Bond dissociation enthalpy

| substituent | molecule | product | bond dissociation enthalpy (eV) |
| --- | --- | --- | --- |
| formyl | O=CCNC(=O)NCC1CC1 | O=C[CH]NC(=O)NCC1CC1 + [H] | 3.388 |
| vinyl | C=CCNC(=O)NCC1CC1 | C=C[CH]NC(=O)NCC1CC1 + [H] | 3.437 |
| acetyl | CC(=O)CNC(=O)NCC1CC1 | CC(=O)[CH]NC(=O)NCC1CC1 + [H] | 3.457 |
| ethynyl | C#CCNC(=O)NCC1CC1 | C#C[CH]NC(=O)NCC1CC1 + [H] | 3.549 |
| carboxy | O=C(O)CNC(=O)NCC1CC1 | O=C(O)[CH]NC(=O)NCC1CC1 + [H] | 3.567 |
| methoxycarbonyl | COC(=O)CNC(=O)NCC1CC1 | COC(=O)[CH]NC(=O)NCC1CC1 + [H] | 3.602 |
| phenyl | O=C(NCc1ccccc1)NCC1CC1 | O=C(N[CH]c1ccccc1)NCC1CC1 + [H] | 3.631 |
| cyano | N#CCNC(=O)NCC1CC1 | N#C[CH]NC(=O)NCC1CC1 + [H] | 3.652 |
| carbamoyl | NC(=O)CNC(=O)NCC1CC1 | NC(=O)[CH]NC(=O)NCC1CC1 + [H] | 3.665 |
| nitro | O=C(NCC1CC1)NC[N+](=O)[O-] | O=C(N[CH][N+](=O)[O-])NCC1CC1 + [H] | 3.778 |
| aminomethyl | NCCNC(=O)NCC1CC1 | NC[CH]NC(=O)NCC1CC1 + [H] | 3.982 |
| cyclopropyl | O=C(NCC1CC1)NCC1CC1 | O=C(N[CH]C1CC1)NCC1CC1 + [H] | 3.985 |
| methylthio | CSCNC(=O)NCC1CC1 | CS[CH]NC(=O)NCC1CC1 + [H] | 3.995 |
| dimethylamino | CN(C)CNC(=O)NCC1CC1 | CN(C)[CH]NC(=O)NCC1CC1 + [H] | 4.021 |
| mercapto | O=C(NCS)NCC1CC1 | O=C(N[CH]S)NCC1CC1 + [H] | 4.022 |
| hydroxymethyl | O=C(NCCO)NCC1CC1 | O=C(N[CH]CO)NCC1CC1 + [H] | 4.023 |
| methylsulfonyl | CS(=O)(=O)CNC(=O)NCC1CC1 | CS(=O)(=O)[CH]NC(=O)NCC1CC1 + [H] | 4.046 |
| isopropyl | CC(C)CNC(=O)NCC1CC1 | CC(C)[CH]NC(=O)NCC1CC1 + [H] | 4.053 |
| amino | NCNC(=O)NCC1CC1 | N[CH]NC(=O)NCC1CC1 + [H] | 4.057 |
| methyl | CCNC(=O)NCC1CC1 | C[CH]NC(=O)NCC1CC1 + [H] | 4.058 |
| benzyl | O=C(NCCc1ccccc1)NCC1CC1 | O=C(N[CH]Cc1ccccc1)NCC1CC1 + [H] | 4.059 |
| ethyl | CCCNC(=O)NCC1CC1 | CC[CH]NC(=O)NCC1CC1 + [H] | 4.062 |
| H | CNC(=O)NCC1CC1 | [CH2]NC(=O)NCC1CC1 + [H] | 4.064 |
| acetamido | CC(=O)NCNC(=O)NCC1CC1 | CC(=O)N[CH]NC(=O)NCC1CC1 + [H] | 4.064 |
| trifluoromethyl | O=C(NCC1CC1)NCC(F)(F)F | O=C(N[CH]C(F)(F)F)NCC1CC1 + [H] | 4.093 |
| tert-butyl | CC(C)(C)CNC(=O)NCC1CC1 | CC(C)(C)[CH]NC(=O)NCC1CC1 + [H] | 4.101 |
| hydroxy | O=C(NCO)NCC1CC1 | O=C(N[CH]O)NCC1CC1 + [H] | 4.128 |
| chloro | O=C(NCCl)NCC1CC1 | O=C(N[CH]Cl)NCC1CC1 + [H] | 4.164 |
| bromo | O=C(NCBr)NCC1CC1 | O=C(N[CH]Br)NCC1CC1 + [H] | 4.204 |
| methoxy | COCNC(=O)NCC1CC1 | CO[CH]NC(=O)NCC1CC1 + [H] | 4.205 |
| acetoxy | CC(=O)OCNC(=O)NCC1CC1 | CC(=O)O[CH]NC(=O)NCC1CC1 + [H] | 4.275 |
| fluoro | O=C(NCF)NCC1CC1 | O=C(N[CH]F)NCC1CC1 + [H] | 4.285 |

## Deprotonation enthalpy

| substituent | molecule | product | deprotonation enthalpy (eV) |
| --- | --- | --- | --- |
| nitro | NC(C(=O)NC[N+](=O)[O-])[N+](=O)[O-] | NC(C(=O)N[CH-][N+](=O)[O-])[N+](=O)[O-] | 14.651 |
| formyl | NC(C(=O)NCC=O)[N+](=O)[O-] | NC(C(=O)N[CH-]C=O)[N+](=O)[O-] | 14.865 |
| acetyl | CC(=O)CNC(=O)C(N)[N+](=O)[O-] | CC(=O)[CH-]NC(=O)C(N)[N+](=O)[O-] | 14.991 |
| carboxy | NC(C(=O)NCC(=O)O)[N+](=O)[O-] | NC(C(=O)N[CH-]C(=O)O)[N+](=O)[O-] | 15.138 |
| methoxycarbonyl | COC(=O)CNC(=O)C(N)[N+](=O)[O-] | COC(=O)[CH-]NC(=O)C(N)[N+](=O)[O-] | 15.173 |
| methylsulfonyl | CS(=O)(=O)CNC(=O)C(N)[N+](=O)[O-] | CS(=O)(=O)[CH-]NC(=O)C(N)[N+](=O)[O-] | 15.281 |
| cyano | N#CCNC(=O)C(N)[N+](=O)[O-] | N#C[CH-]NC(=O)C(N)[N+](=O)[O-] | 15.285 |
| carbamoyl | NC(=O)CNC(=O)C(N)[N+](=O)[O-] | NC(=O)[CH-]NC(=O)C(N)[N+](=O)[O-] | 15.312 |

## Exchange of bromine for amino with N

| substituent | molecule | product | reaction enthalpy (eV) |
| --- | --- | --- | --- |
| cyano | N#CC(Br)CCC=O | N#CC(N)CCC=O + Br | 0.028 |
| carbamoyl | NC(=O)C(Br)CCC=O | NC(=O)C(N)CCC=O + Br | 0.076 |
| acetamido | CC(=O)NC(Br)CCC=O | CC(=O)NC(N)CCC=O + Br | 0.120 |
| 4-methoxyphenyl | COc1ccc(C(Br)CCC=O)cc1 | COc1ccc(C(N)CCC=O)cc1 + Br | 0.214 |
| 2-hydroxyethyl | O=CCCC(Br)CCO | NC(CCO)CCC=O + Br | 0.241 |
| H | O=CCCCBr | NCCCC=O + Br | 0.252 |